Calculated positions (bohr), relaxed positions (bohr), forces (hartree/bohr, ±0.00018) and work on the way back, half of force times distance (hartree), distorted molecules. Atoms in the order of the SMILES, hydrogens last

**[N-]=[N+]=NC(=O)C/C=C/CCN**

N1: at (-1.655, 1.682, -9.800); relaxed (-1.655, 1.682, -9.800); force (0.0001, -0.0007, 0.0009); work (0.0000)
N2: at (-1.359, 0.207, -8.303); relaxed (-1.359, 0.207, -8.303); force (-0.0001, 0.0006, -0.0009); work (0.0000)
N3: at (-1.024, -1.572, -6.782); relaxed (-1.024, -1.572, -6.782); force (-0.0001, 0.0003, 0.0002); work (0.0000)
C4: at (-0.928, -0.698, -4.234); relaxed (-0.928, -0.698, -4.234); force (0.0002, -0.0004, 0.0001); work (0.0000)
O5: at (-1.177, 1.487, -3.646); relaxed (-1.177, 1.487, -3.646); force (0.0000, 0.0003, 0.0000); work (0.0000)
C6: at (-0.432, -2.854, -2.433); relaxed (-0.432, -2.854, -2.433); force (-0.0001, 0.0001, -0.0004); work (0.0000)
C7: at (-0.812, -2.071, 0.249); relaxed (-0.812, -2.071, 0.249); force (-0.0004, -0.0003, 0.0003); work (0.0000)
C8: at (1.077, -1.643, 1.857); relaxed (1.077, -1.643, 1.857); force (0.0000, 0.0000, 0.0005); work (0.0000)
C9: at (0.738, -0.558, 4.444); relaxed (0.738, -0.558, 4.444); force (0.0059, -0.0052, 0.0042); work (0.0000)
C10: at (1.336, 2.269, 4.432); relaxed (1.336, 2.269, 4.432); force (0.0075, -0.0212, 0.0037); work (0.0000)
N11: at (-0.568, 3.419, 2.911); relaxed (-0.531, 3.607, 2.908); force (-0.0010, 0.0948, 0.0112); work (0.0089)
H12: at (1.510, -3.470, -2.762); relaxed (1.510, -3.470, -2.762); force (0.0001, 0.0000, 0.0000); work (0.0000)
H13: at (-1.645, -4.427, -2.986); relaxed (-1.645, -4.427, -2.986); force (-0.0001, 0.0000, 0.0000); work (0.0000)
H14: at (-2.740, -1.725, 0.853); relaxed (-2.740, -1.725, 0.853); force (0.0004, 0.0001, -0.0001); work (0.0000)
H15: at (3.007, -1.934, 1.215); relaxed (3.007, -1.934, 1.215); force (0.0002, -0.0001, 0.0000); work (0.0000)
H16: at (-1.211, -0.806, 5.063); relaxed (-1.211, -0.806, 5.063); force (0.0001, 0.0005, 0.0002); work (0.0000)
H17: at (1.976, -1.508, 5.790); relaxed (1.976, -1.508, 5.790); force (0.0002, -0.0018, 0.0002); work (0.0000)
H18: at (3.289, 2.537, 3.788); relaxed (3.289, 2.537, 3.788); force (0.0001, 0.0012, -0.0009); work (0.0000)
H19: at (1.226, 2.987, 6.360); relaxed (1.226, 2.987, 6.360); force (-0.0017, 0.0012, -0.0011); work (0.0000)
H20: at (-0.167, 5.480, 2.895); relaxed (-0.167, 5.480, 2.895); force (-0.0162, -0.0554, 0.0016); work (0.0000)
H21: at (-0.469, 3.008, 1.089); relaxed (-0.469, 3.008, 1.089); force (0.0047, -0.0138, -0.0197); work (0.0000)

Sum of the work: 0.0089 hartree. Energy above the relaxed shape: 0.0096 hartree

**Cc1ccc([C@H]2CC[C@H]2C(N)=O)cc1**

C1: at (-6.964, -3.698, -2.011); relaxed (-6.964, -3.698, -2.011); force (0.0001, -0.0004, -0.0002); work (0.0000)
C2: at (-4.349, -2.684, -1.574); relaxed (-4.349, -2.684, -1.574); force (0.0003, -0.0005, 0.0004); work (0.0000)
C3: at (-2.361, -4.288, -0.927); relaxed (-2.361, -4.288, -0.927); force (-0.0001, 0.0008, -0.0001); work (0.0000)
C4: at (0.067, -3.348, -0.580); relaxed (0.067, -3.348, -0.580); force (0.0004, -0.0002, 0.0002); work (0.0000)
C5: at (0.594, -0.778, -0.858); relaxed (0.594, -0.778, -0.858); force (-0.0002, -0.0002, 0.0000); work (0.0000)
C6: at (3.206, 0.186, -0.356); relaxed (3.206, 0.186, -0.356); force (0.0001, 0.0004, 0.0001); work (0.0000)
C7: at (4.308, 2.482, -1.782); relaxed (4.308, 2.482, -1.782); force (0.0000, 0.0003, -0.0001); work (0.0000)
C8: at (5.657, 3.285, 0.677); relaxed (5.657, 3.285, 0.677); force (-0.0001, -0.0003, -0.0003); work (0.0000)
C9: at (3.795, 1.630, 2.182); relaxed (3.795, 1.630, 2.182); force (0.0002, -0.0003, 0.0001); work (0.0000)
C10: at (1.524, 3.078, 3.120); relaxed (1.524, 3.078, 3.120); force (0.0022, -0.0007, -0.0003); work (0.0000)
N11: at (0.050, 1.792, 4.803); relaxed (0.050, 1.792, 4.803); force (0.0824, -0.0362, -0.0162); work (0.0000)
O12: at (1.020, 5.216, 2.439); relaxed (1.020, 5.216, 2.439); force (-0.0005, -0.0002, 0.0004); work (0.0000)
C13: at (-1.398, 0.828, -1.502); relaxed (-1.398, 0.828, -1.502); force (-0.0002, -0.0004, 0.0000); work (0.0000)
C14: at (-3.823, -0.118, -1.851); relaxed (-3.823, -0.118, -1.851); force (-0.0004, 0.0008, -0.0004); work (0.0000)
H15: at (-8.392, -2.297, -1.537); relaxed (-8.392, -2.297, -1.537); force (-0.0001, 0.0002, 0.0001); work (0.0000)
H16: at (-7.307, -5.381, -0.878); relaxed (-7.307, -5.381, -0.878); force (0.0000, 0.0000, 0.0000); work (0.0000)
H17: at (-7.229, -4.214, -3.989); relaxed (-7.229, -4.214, -3.989); force (0.0000, 0.0000, 0.0000); work (0.0000)
H18: at (-2.714, -6.289, -0.699); relaxed (-2.714, -6.289, -0.699); force (-0.0001, -0.0004, 0.0001); work (0.0000)
H19: at (1.586, -4.631, -0.088); relaxed (1.586, -4.631, -0.088); force (-0.0003, 0.0001, -0.0001); work (0.0000)
H20: at (4.533, -1.387, -0.472); relaxed (4.533, -1.387, -0.472); force (0.0001, -0.0001, -0.0001); work (0.0000)
H21: at (5.454, 2.077, -3.439); relaxed (5.454, 2.077, -3.439); force (0.0000, -0.0001, 0.0000); work (0.0000)
H22: at (2.848, 3.842, -2.272); relaxed (2.848, 3.842, -2.272); force (0.0000, -0.0002, 0.0000); work (0.0000)
H23: at (5.643, 5.284, 1.135); relaxed (5.643, 5.284, 1.135); force (0.0001, 0.0001, 0.0001); work (0.0000)
H24: at (7.568, 2.533, 0.791); relaxed (7.568, 2.533, 0.791); force (-0.0001, 0.0002, 0.0000); work (0.0000)
H25: at (4.556, 0.459, 3.696); relaxed (4.556, 0.459, 3.696); force (-0.0001, 0.0002, -0.0002); work (0.0000)
H26: at (-1.539, 2.457, 5.091); relaxed (-1.678, 2.516, 5.117); force (-0.0853, 0.0359, 0.0166); work (0.0072)
H27: at (0.216, -0.097, 4.903); relaxed (0.216, -0.097, 4.903); force (0.0011, 0.0011, -0.0001); work (0.0000)
H28: at (-1.070, 2.834, -1.700); relaxed (-1.070, 2.834, -1.700); force (0.0001, 0.0003, -0.0001); work (0.0000)
H29: at (-5.339, 1.168, -2.344); relaxed (-5.339, 1.168, -2.344); force (0.0004, -0.0003, 0.0002); work (0.0000)

Sum of the work: 0.0072 hartree. Energy above the relaxed shape: 0.0066 hartree

**N#C/C=C(/CF)C1CC1**

N1: at (-1.416, -3.766, -4.760); relaxed (-1.514, -3.799, -5.001); force (-0.1837, -0.0604, -0.4468); work (0.0638)
C2: at (-0.689, -3.526, -2.992); relaxed (-0.689, -3.526, -2.992); force (0.1822, 0.0600, 0.4434); work (0.0000)
C3: at (0.336, -3.277, -0.508); relaxed (0.336, -3.277, -0.508); force (0.0019, 0.0015, 0.0043); work (0.0000)
C4: at (0.899, -1.046, 0.544); relaxed (0.899, -1.046, 0.544); force (-0.0006, -0.0026, -0.0009); work (0.0000)
C5: at (2.065, -0.934, 3.118); relaxed (2.065, -0.934, 3.118); force (-0.0003, 0.0010, 0.0005); work (0.0000)
F6: at (2.493, -3.306, 4.107); relaxed (2.493, -3.306, 4.107); force (0.0002, -0.0003, 0.0001); work (0.0000)
C7: at (0.511, 1.464, -0.640); relaxed (0.511, 1.464, -0.640); force (0.0005, 0.0000, 0.0003); work (0.0000)
C8: at (-1.472, 3.222, 0.430); relaxed (-1.472, 3.222, 0.430); force (-0.0005, -0.0005, 0.0004); work (0.0000)
C9: at (-1.807, 2.085, -2.145); relaxed (-1.807, 2.085, -2.145); force (0.0000, 0.0006, -0.0006); work (0.0000)
H10: at (0.691, -5.012, 0.510); relaxed (0.691, -5.012, 0.510); force (0.0000, 0.0009, -0.0002); work (0.0000)
H11: at (3.872, 0.060, 3.027); relaxed (3.872, 0.060, 3.027); force (-0.0002, -0.0001, 0.0000); work (0.0000)
H12: at (0.825, 0.086, 4.412); relaxed (0.825, 0.086, 4.412); force (0.0004, -0.0003, -0.0003); work (0.0000)
H13: at (2.246, 2.377, -1.232); relaxed (2.246, 2.377, -1.232); force (0.0000, 0.0000, -0.0001); work (0.0000)
H14: at (-2.656, 2.489, 1.923); relaxed (-2.656, 2.489, 1.923); force (0.0002, 0.0002, -0.0002); work (0.0000)
H15: at (-1.011, 5.201, 0.584); relaxed (-1.011, 5.201, 0.584); force (0.0001, 0.0000, -0.0002); work (0.0000)
H16: at (-3.221, 0.634, -2.357); relaxed (-3.221, 0.634, -2.357); force (-0.0002, -0.0001, 0.0001); work (0.0000)
H17: at (-1.566, 3.285, -3.775); relaxed (-1.566, 3.285, -3.775); force (0.0000, -0.0001, 0.0003); work (0.0000)

Sum of the work: 0.0638 hartree. Energy above the relaxed shape: 0.0547 hartree